**Computed reaction energies (isolated molecules, 298.15 K, machine-learned potential, ±0.7 kcal/mol)**

reaction                                                                                                               type                                             ΔH (kcal/mol)
FCNc1ncn[nH]1 + chlorine, ClCl -> FCNc1nc(Cl)n[nH]1 + hydrogen chloride, Cl                                            chlorination of the aromatic ring                -26.9
FCOc1cccnn1 + chlorine, ClCl -> FCOc1cc(Cl)cnn1 + hydrogen chloride, Cl                                                chlorination of the aromatic ring                -28.0
FCOc1ccnnn1 + nitric acid, O[N+](=O)[O-] -> O=[N+]([O-])c1cnnnc1OCF + water, O                                         nitration of the aromatic ring with nitric acid  -18.7
FCc1cnncn1 + chlorine, ClCl -> FC(Cl)c1cnncn1 + hydrogen chloride, Cl                                                  chlorination of a saturated carbon               -27.9
FCc1nc(F)ns1 + chlorine, ClCl -> Fc1nsc(C(F)Cl)n1 + hydrogen chloride, Cl                                              chlorination of a saturated carbon               -26.8
Fc1cc(C(F)(F)F)sn1 + chlorine, ClCl -> Fc1nsc(C(F)(F)F)c1Cl + hydrogen chloride, Cl                                    chlorination of the aromatic ring                -23.8
Fc1cc2ncc(CNC3CCCCC3)nc2cn1 + chlorine, ClCl -> Fc1cc2ncc(CNC3(Cl)CCCCC3)nc2cn1 + hydrogen chloride, Cl                chlorination of a saturated carbon               -33.7
Fc1ccc(OC(F)(F)F)nn1 + nitric acid, O[N+](=O)[O-] -> O=[N+]([O-])c1cc(OC(F)(F)F)nnc1F + water, O                       nitration of the aromatic ring with nitric acid  -17.7
Fc1ccc2c(c1)CCC2 + chlorine, ClCl -> Fc1ccc2c(c1)CC(Cl)C2 + hydrogen chloride, Cl                                      chlorination of a saturated carbon               -30.6
Fc1cccc(CNc2nc3c(c4occc24)CCCC3)c1 + chlorine, ClCl -> Fc1cccc(CNc2nc3c(c4oc(Cl)cc24)CCCC3)c1 + hydrogen chloride, Cl  chlorination of the aromatic ring                -26.7
Fc1ccccc1CS + methane, C -> methanethiol, CS + Cc1ccccc1F                                                              exchange of groups with methane                  2.5